Reaction enthalpies from bond strengths, calculated (isolated molecules, 298.15 K, bond dissociation enthalpies in kJ/mol, ±2 kJ/mol):

CC(=O)C=COC(C)=O + F -> CC(=O)OC=CF + CC=O: ΔH 98.1 kJ/mol
  broken: C-C in CC(=O)C=COC(C)=O 414.5, F-H in F 570.3
  formed: C-F in CC(=O)OC=CF 513.8, C-H in CC=O 372.9

C#CCC(O)(C#N)CCF + Br -> FCCBr + C#CCC(O)C#N: ΔH 44.6 kJ/mol
  broken: C-C in C#CCC(O)(C#N)CCF 338.1, Br-H in Br 364.7
  formed: C-Br in FCCBr 292.8, C-H in C#CCC(O)C#N 365.4

CSc1ccccc1C(C)(C)C + CCl -> C + CSc1ccccc1C(C)(C)CCl: ΔH -24.1 kJ/mol
  broken: H-C in CSc1ccccc1C(C)(C)C 415.1, C-Cl in CCl 349.7
  formed: H-C in C 438.0, C-Cl in CSc1ccccc1C(C)(C)CCl 350.9

CSC(Cl)CO + BrBr -> CSC(Cl)Br + OCBr: ΔH -0.3 kJ/mol
  broken: C-C in CSC(Cl)CO 339.7, Br-Br in BrBr 192.5
  formed: C-Br in CSC(Cl)Br 245.0, C-Br in OCBr 287.5

Clc1cn[nH]n1 + Cl -> ClCl + c1cn[nH]n1: ΔH 107.2 kJ/mol
  broken: Cl-C in Clc1cn[nH]n1 420.0, Cl-H in Cl 431.1
  formed: Cl-Cl in ClCl 242.0, C-H in c1cn[nH]n1 501.9

CC(C)C1CCC(N(C)C)CC1 + C -> CC1CCC(C(C)C)CC1 + CNC: ΔH -4.1 kJ/mol
  broken: C-N in CC(C)C1CCC(N(C)C)CC1 324.6, C-H in C 438.0
  formed: C-C in CC1CCC(C(C)C)CC1 374.1, N-H in CNC 392.6